Enthalpies of isomers (calculated, gas phase, 298.15 K)

**C13H14N2O (±0.3 kcal/mol)**

isomer: enthalpy above the lowest of these (kcal/mol)
- O/N=C\c1cccc(CCn2cccc2)c1: 2.1
- O/N=C/c1cccc(CCn2cccc2)c1: 0.0

**C7H8F3NO3 (±0.2 kcal/mol)**

- C=CC/C=N\OC(=O)COC(F)(F)F: 0.4
- C=CC/C=N/OC(=O)COC(F)(F)F: 0.0

**C20H32N2O (±1 kcal/mol)**

- CO[C@@]1(Cc2ccccc2C)C[C@@H]1C[C@@H]1CCC[C@H](NN)CC1: 67.2
- CC(C)[C@@]1(CC(=O)C2CC2)CCCCC[C@@H]2CN(C#N)CC[C@@H]21: 57.7
- CC(C)c1ccccc1N(C)C/N=C(\[C@@H]1CCOC1)C(C)(C)C: 44.4
- O=C(c1cnc[nH]1)[C@@H]1CCC[C@H](CCCC2CCCCC2)CC1: 7.7
- CC(C)c1cc(NC(=O)[C@@H]2CCCCNC2)cc(C(C)(C)C)c1: 0.0

**C7H16N2O (±0.2 kcal/mol)**

- NC[C@@H](CO)[C@H]1CC[C@H]1N: 5.2
- NC[C@@H](CO)[C@@H]1CC[C@@H]1N: 4.4
- NC[C@@H](CO)[C@H]1CC[C@@H]1N: 2.0
- NC[C@@H](CO)[C@@H]1CC[C@H]1N: 0.0

**C9H16BNO3 (±0.2 kcal/mol)**

- C=C[C@H](C[C@H](C=C)B(O)O)NC(C)=O: 2.6
- C=C[C@@H](C[C@H](C=C)B(O)O)NC(C)=O: 0.0

**C14H18OS (±0.3 kcal/mol)**

- CS[C@@H]1C[C@H](Cc2ccccc2)CCC1=O: 2.1
- CS[C@@H]1C[C@@H](Cc2ccccc2)CCC1=O: 0.0

**C9H17BN4O4 (±0.8 kcal/mol)**

- CO[C@@H]1CC[C@H](Cc2nnnn2CB(O)O)CO1: 24.7
- CC(C)[C@@H](CB(O)O)[C@H](CO)c1nnnn1C=O: 24.2
- CN[C@@H](B(O)O)c1cncc([C@@](N)(O)OCN)c1: 0.0

**C13H13F2N3O3 (±0.3 kcal/mol)**

- O=C(Oc1coc2ncncc12)[C@@H]1C[C@H](C(F)F)CCN1: 0.8
- O=C(Oc1coc2ncncc12)[C@@H]1C[C@@H](C(F)F)CCN1: 0.0